Computed bond dissociation enthalpies (gas phase, 298.15 K, machine-learned potential, ±2 kJ/mol)

C#Cc1nc2ccc(C#N)cc2[nH]1:

bond,radicals formed,bond dissociation enthalpy (kJ/mol)
C-C,[C]#C + N#Cc1ccc2n[c][nH]c2c1,594.2
C-C,C#Cc1nc2cc[c]cc2[nH]1 + [C]#N,562.0
C-H,[C]#Cc1nc2ccc(C#N)cc2[nH]1 + [H],550.8
C-H,C#Cc1nc2[c]cc(C#N)cc2[nH]1 + [H],483.0
C-H,C#Cc1nc2c[c]c(C#N)cc2[nH]1 + [H],481.0
C-H,C#Cc1nc2ccc(C#N)[c]c2[nH]1 + [H],482.8
N-H,C#CC1=Nc2ccc(C#N)cc2[N]1 + [H],427.2

C#Cc1nc2ccc(C(C)(C)C)cc2[nH]1:

bond,radicals formed,bond dissociation enthalpy (kJ/mol)
C-C,[C]#C + CC(C)(C)c1ccc2n[c][nH]c2c1,593.7
C-C,C#Cc1nc2cc[c]cc2[nH]1 + C[C](C)C,413.1
C-C,C#Cc1nc2ccc([C](C)C)cc2[nH]1 + [CH3],316.2
C-H,[C]#Cc1nc2ccc(C(C)(C)C)cc2[nH]1 + [H],537.0
C-H,C#Cc1nc2[c]cc(C(C)(C)C)cc2[nH]1 + [H],478.6
C-H,C#Cc1nc2c[c]c(C(C)(C)C)cc2[nH]1 + [H],467.4
C-H,C#Cc1nc2ccc(C([CH2])(C)C)cc2[nH]1 + [H],428.2
C-H,C#Cc1nc2ccc(C(C)(C)C)[c]c2[nH]1 + [H],470.1
N-H,C#CC1=Nc2ccc(C(C)(C)C)cc2[N]1 + [H],409.8

C#Cc1nc2ccc(C(F)(F)F)cc2[nH]1:

bond,radicals formed,bond dissociation enthalpy (kJ/mol)
C-C,[C]#C + FC(F)(F)c1ccc2n[c][nH]c2c1,593.9
C-C,C#Cc1nc2cc[c]cc2[nH]1 + F[C](F)F,465.2
C-F,C#Cc1nc2ccc([C](F)F)cc2[nH]1 + [F],498.3
C-H,[C]#Cc1nc2ccc(C(F)(F)F)cc2[nH]1 + [H],549.4
C-H,C#Cc1nc2[c]cc(C(F)(F)F)cc2[nH]1 + [H],482.7
C-H,C#Cc1nc2c[c]c(C(F)(F)F)cc2[nH]1 + [H],479.3
C-H,C#Cc1nc2ccc(C(F)(F)F)[c]c2[nH]1 + [H],481.8
N-H,C#CC1=Nc2ccc(C(F)(F)F)cc2[N]1 + [H],423.8

C#Cc1nc2ccc(C(N)=O)cc2[nH]1:

bond,radicals formed,bond dissociation enthalpy (kJ/mol)
C-C,[C]#C + NC(=O)c1ccc2n[c][nH]c2c1,593.4
C-C,C#Cc1nc2cc[c]cc2[nH]1 + N[C]=O,425.4
C-N,C#Cc1nc2ccc([C]=O)cc2[nH]1 + [NH2],409.9
C-H,[C]#Cc1nc2ccc(C(N)=O)cc2[nH]1 + [H],547.2
C-H,C#Cc1nc2[c]cc(C(N)=O)cc2[nH]1 + [H],481.0
C-H,C#Cc1nc2c[c]c(C(N)=O)cc2[nH]1 + [H],464.9
N-H,C#Cc1nc2ccc(C([NH])=O)cc2[nH]1 + [H],461.7
C-H,C#Cc1nc2ccc(C(N)=O)[c]c2[nH]1 + [H],472.0
N-H,C#CC1=Nc2ccc(C(N)=O)cc2[N]1 + [H],420.7

C#Cc1nc2ccc(C)cc2[nH]1:

bond,radicals formed,bond dissociation enthalpy (kJ/mol)
C-C,[C]#C + Cc1ccc2n[c][nH]c2c1,593.7
C-C,C#Cc1nc2cc[c]cc2[nH]1 + [CH3],433.1
C-H,[C]#Cc1nc2ccc(C)cc2[nH]1 + [H],537.5
C-H,C#Cc1nc2[c]cc(C)cc2[nH]1 + [H],479.3
C-H,C#Cc1nc2c[c]c(C)cc2[nH]1 + [H],472.7
C-H,C#Cc1nc2ccc([CH2])cc2[nH]1 + [H],371.7
C-H,C#Cc1nc2ccc(C)[c]c2[nH]1 + [H],475.4
N-H,C#CC1=Nc2ccc(C)cc2[N]1 + [H],408.8

C#Cc1nc2ccc(C=O)cc2[nH]1:

bond,radicals formed,bond dissociation enthalpy (kJ/mol)
C-C,[C]#C + O=Cc1ccc2n[c][nH]c2c1,593.3
C-C,C#Cc1nc2cc[c]cc2[nH]1 + [CH]=O,420.0
C-H,[C]#Cc1nc2ccc(C=O)cc2[nH]1 + [H],549.5
C-H,C#Cc1nc2[c]cc(C=O)cc2[nH]1 + [H],481.8
C-H,C#Cc1nc2c[c]c(C=O)cc2[nH]1 + [H],476.3
C-H,C#Cc1nc2ccc([C]=O)cc2[nH]1 + [H],381.2
C-H,C#Cc1nc2ccc(C=O)[c]c2[nH]1 + [H],480.0
N-H,C#CC1=Nc2ccc(C=O)cc2[N]1 + [H],421.8